Bond strengths (computed, isolated molecules, 298.15 K, ±0.5 kcal/mol)

**C#CC(CC#N)C(=O)O**

bond,radicals formed,bond dissociation enthalpy (kcal/mol)
C-C,C#C[CH]C(=O)O + [CH2]C#N,65.9
C-C,C#C[CH]CC#N + O=[C]O,78.2
C-H,C#C[C](CC#N)C(=O)O + hydrogen atom ([H]),83.5
C-H,C#CC([CH]C#N)C(=O)O + hydrogen atom ([H]),95.3
C-O,C#CC([C]=O)CC#N + hydroxyl radical ([OH]),109.9
O-H,C#CC(CC#N)C([O])=O + hydrogen atom ([H]),111.4
C-C,[C]#C + N#CC[CH]C(=O)O,115.9
C-C,C#CC([CH2])C(=O)O + [C]#N,120.7
C-H,[C]#CC(CC#N)C(=O)O + hydrogen atom ([H]),134.1

**C=CCOC(=O)c1cccc(Cl)c1**

bond,radicals formed,bond dissociation enthalpy (kcal/mol)
C-O,allyl radical ([CH2]C=C) + [O]C(=O)c1cccc(Cl)c1,74.6
C-H,C=C[CH]OC(=O)c1cccc(Cl)c1 + hydrogen atom ([H]),83.3
C-Cl,C=CCOC(=O)c1c[c]ccc1 + chlorine atom ([Cl]),96.7
C-C,vinyl radical ([CH]=C) + [CH2]OC(=O)c1cccc(Cl)c1,99.4
C-O,C=CC[O] + O=[C]c1cccc(Cl)c1,100.9
C-C,C=CCO[C]=O + Clc1c[c]ccc1,107.2
C-H,C=[C]COC(=O)c1cccc(Cl)c1 + hydrogen atom ([H]),109.7
C-H,[CH]=CCOC(=O)c1cccc(Cl)c1 + hydrogen atom ([H]),111.3
C-H,C=CCOC(=O)c1c[c]cc(Cl)c1 + hydrogen atom ([H]),113.2
C-H,C=CCOC(=O)c1[c]ccc(Cl)c1 + hydrogen atom ([H]),114.5
C-H,C=CCOC(=O)c1cc[c]c(Cl)c1 + hydrogen atom ([H]),114.6
C-H,C=CCOC(=O)c1[c]c(Cl)ccc1 + hydrogen atom ([H]),115.3

**O=C1CCC(CO)O1**

bond,radicals formed,bond dissociation enthalpy (kcal/mol)
C-C,O=C1CC[CH]O1 + [CH2]O,87.4
C-H,O=C1[CH]CC(CO)O1 + hydrogen atom ([H]),94.8
C-H,O=C1CCC([CH]O)O1 + hydrogen atom ([H]),95.4
C-O,[CH2]C1CCC(=O)O1 + hydroxyl radical ([OH]),96.3
C-H,O=C1CC[C](CO)O1 + hydrogen atom ([H]),96.9
C-H,O=C1C[CH]C(CO)O1 + hydrogen atom ([H]),99.4
O-H,[O]CC1CCC(=O)O1 + hydrogen atom ([H]),107.4

**Nc1ccc(COS(=O)(=O)c2ccccc2)cc1**

bond,radicals formed,bond dissociation enthalpy (kcal/mol)
C-O,[CH2]c1ccc(N)cc1 + [O]S(=O)(=O)c1ccccc1,77.7
O-S,Nc1ccc(C[O])cc1 + O=[S](=O)c1ccccc1,82.8
C-H,Nc1ccc([CH]OS(=O)(=O)c2ccccc2)cc1 + hydrogen atom ([H]),88.1
C-S,Nc1ccc(CO[S](=O)=O)cc1 + phenyl radical ([c]1ccccc1),89.2
N-H,[NH]c1ccc(COS(=O)(=O)c2ccccc2)cc1 + hydrogen atom ([H]),91.3
C-N,amino radical ([NH2]) + O=S(=O)(OCc1cc[c]cc1)c1ccccc1,105.1
C-C,Nc1cc[c]cc1 + [CH2]OS(=O)(=O)c1ccccc1,106.6
C-H,Nc1ccc(COS(=O)(=O)c2cc[c]cc2)cc1 + hydrogen atom ([H]),112.6
C-H,Nc1c[c]c(COS(=O)(=O)c2ccccc2)cc1 + hydrogen atom ([H]),113.1
C-H,Nc1ccc(COS(=O)(=O)c2c[c]ccc2)cc1 + hydrogen atom ([H]),113.2
C-H,Nc1[c]cc(COS(=O)(=O)c2ccccc2)cc1 + hydrogen atom ([H]),113.2
C-H,Nc1ccc(COS(=O)(=O)c2[c]cccc2)cc1 + hydrogen atom ([H]),114.7

**NCc1cccc(CCC=O)c1**

bond,radicals formed,bond dissociation enthalpy (kcal/mol)
C-C,[CH2]c1cccc(CN)c1 + [CH2]C=O,70.7
C-N,amino radical ([NH2]) + [CH2]c1cccc(CCC=O)c1,73.0
C-H,N[CH]c1cccc(CCC=O)c1 + hydrogen atom ([H]),80.0
C-C,[CH2]Cc1cccc(CN)c1 + formyl radical ([CH]=O),84.1
C-H,NCc1cccc([CH]CC=O)c1 + hydrogen atom ([H]),88.3
C-H,NCc1cccc(CC[C]=O)c1 + hydrogen atom ([H]),89.0
C-H,NCc1cccc(C[CH]C=O)c1 + hydrogen atom ([H]),90.3
C-C,[CH2]N + O=CCCc1c[c]ccc1,95.0
N-H,[NH]Cc1cccc(CCC=O)c1 + hydrogen atom ([H]),99.8
C-C,NCc1c[c]ccc1 + [CH2]CC=O,102.5
C-H,NCc1c[c]cc(CCC=O)c1 + hydrogen atom ([H]),112.1
C-H,NCc1[c]c(CCC=O)ccc1 + hydrogen atom ([H]),112.1
C-H,NCc1cc[c]c(CCC=O)c1 + hydrogen atom ([H]),112.4
C-H,NCc1[c]ccc(CCC=O)c1 + hydrogen atom ([H]),112.7

**O=Cc1cc2ccccc2[nH]1**

bond,radicals formed,bond dissociation enthalpy (kcal/mol)
C-H,O=[C]c1cc2ccccc2[nH]1 + hydrogen atom ([H]),92.5
N-H,O=CC1=Cc2ccccc2[N]1 + hydrogen atom ([H]),95.4
C-C,formyl radical ([CH]=O) + [c]1cc2ccccc2[nH]1,109.0
C-H,O=Cc1cc2cc[c]cc2[nH]1 + hydrogen atom ([H]),113.0
C-H,O=Cc1cc2c[c]ccc2[nH]1 + hydrogen atom ([H]),113.3
C-H,O=Cc1cc2[c]cccc2[nH]1 + hydrogen atom ([H]),113.3
C-H,O=Cc1cc2ccc[c]c2[nH]1 + hydrogen atom ([H]),114.0
C-H,O=Cc1[c]c2ccccc2[nH]1 + hydrogen atom ([H]),120.1